Conformers of C(=N\CCc1ccccc1)/c1ccncc1 (computed, gas phase, atoms numbered as in the SMILES, hydrogens last, ±0.004 eV):

conformer  shape                                                                    ΔE (eV)
1          C1-N2-C3-C4 106°; N2-C3-C4-C5 -67°; C3-C4-C5-C6 -87°; N2-C1-C11-C12 -1°  0.000
2          C1-N2-C3-C4 101°; N2-C3-C4-C5 -67°; C3-C4-C5-C6 92°; N2-C1-C11-C12 175°  0.000
3          C1-N2-C3-C4 118°; N2-C3-C4-C5 179°; C3-C4-C5-C6 -88°; N2-C1-C11-C12 0°   0.051
4          C1-N2-C3-C4 121°; N2-C3-C4-C5 64°; C3-C4-C5-C6 93°; N2-C1-C11-C12 0°     0.079